Computed bond lengths and angles (isolated molecules, atoms numbered as in the SMILES, hydrogens last):

OB(O)c1[nH]ncc1CN[C@@H]1C[C@@H]2C[C@@H]3CCCO[C@H]3C[C@H]2S1

bond	length (Å)
O1-B2	1.367
B2-O3	1.350
B2-C4	1.558
C4:N5	1.357
N5:N6	1.335
N6:C7	1.333
C7:C8	1.406
C8-C9	1.494
C9-N10	1.468
N10-C11	1.446
C11-C12	1.530
C12-C13	1.516
C13-C14	1.521
C14-C15	1.528
C15-C16	1.523
C16-C17	1.525
C17-C18	1.518
C18-O19	1.418
O19-C20	1.416
C20-C21	1.520
C21-C22	1.517
C22-S23	1.817
C8:C4	1.393
S23-C11	1.860
C22-C13	1.523
C20-C15	1.530

angle	value (degrees)
O1-B2-O3	121.0
O1-B2-C4	116.2
O3-B2-C4	122.8
B2-C4-N5	121.8
B2-C4-C8	133.6
N5-C4-C8	104.7
C4-N5-N6	114.5
N5-N6-C7	104.0
N6-C7-C8	111.8
C7-C8-C9	127.0
C7-C8-C4	105.0
C9-C8-C4	127.9
C8-C9-N10	111.4
C9-N10-C11	113.5

OB(O)c1[nH]ncc1CN[C@@H]1C[C@H]2C[C@@H]3CCCO[C@@H]3C[C@@H]2S1

bond	length (Å)
O1-B2	1.347
B2-O3	1.368
B2-C4	1.559
C4:N5	1.357
N5:N6	1.334
N6:C7	1.333
C7:C8	1.406
C8-C9	1.496
C9-N10	1.470
N10-C11	1.462
C11-C12	1.538
C12-C13	1.518
C13-C14	1.521
C14-C15	1.534
C15-C16	1.528
C16-C17	1.524
C17-C18	1.517
C18-O19	1.419
O19-C20	1.421
C20-C21	1.533
C21-C22	1.517
C22-S23	1.817
C8:C4	1.393
S23-C11	1.834
C22-C13	1.520
C20-C15	1.536

angle	value (degrees)
O1-B2-O3	121.1
O1-B2-C4	123.1
O3-B2-C4	115.8
B2-C4-N5	121.3
B2-C4-C8	134.0
N5-C4-C8	104.6
C4-N5-N6	114.6
N5-N6-C7	103.9
N6-C7-C8	111.8
C7-C8-C9	126.6
C7-C8-C4	105.0
C9-C8-C4	128.3
C8-C9-N10	112.1
C9-N10-C11	114.4

OB(O)c1[nH]ncc1CN[C@@H]1C[C@H]2C[C@@H]3CCCO[C@H]3C[C@@H]2S1

bond	length (Å)
O1-B2	1.369
B2-O3	1.345
B2-C4	1.571
C4:N5	1.361
N5:N6	1.339
N6:C7	1.330
C7:C8	1.407
C8-C9	1.493
C9-N10	1.469
N10-C11	1.452
C11-C12	1.527
C12-C13	1.519
C13-C14	1.530
C14-C15	1.540
C15-C16	1.525
C16-C17	1.523
C17-C18	1.517
C18-O19	1.418
O19-C20	1.418
C20-C21	1.534
C21-C22	1.526
C22-S23	1.823
C8:C4	1.392
S23-C11	1.852
C22-C13	1.521
C20-C15	1.529

angle	value (degrees)
O1-B2-O3	117.3
O1-B2-C4	121.8
O3-B2-C4	120.8
B2-C4-N5	124.4
B2-C4-C8	131.3
N5-C4-C8	104.4
C4-N5-N6	114.6
N5-N6-C7	103.9
N6-C7-C8	111.8
C7-C8-C9	127.0
C7-C8-C4	105.3
C9-C8-C4	127.7
C8-C9-N10	111.0
C9-N10-C11	113.0

Clc1ccno1

bond	length (Å)
Cl1-C2	1.690
C2:C3	1.354
C3:C4	1.418
C4:N5	1.308
N5:O6	1.398
O6:C2	1.336

angle	value (degrees)
Cl1-C2-C3	131.9
Cl1-C2-O6	116.5
C3-C2-O6	111.6
C2-C3-C4	102.3
C3-C4-N5	112.6
C4-N5-O6	105.4
N5-O6-C2	108.0

CC(C)C[C@@H](O)C=O

bond	length (Å)
C1-C2	1.523
C2-C3	1.523
C2-C4	1.527
C4-C5	1.525
C5-O6	1.402
C5-C7	1.505
C7=O8	1.208

angle	value (degrees)
C1-C2-C3	110.6
C1-C2-C4	109.5
C3-C2-C4	112.1
C2-C4-C5	113.7
C4-C5-O6	111.2
C4-C5-C7	109.9
O6-C5-C7	110.4
C5-C7-O8	122.1

CC(C)C[C@@](CC(F)(F)F)(O[C@@H](C)/C=N/O)c1cnoc1Cl

bond	length (Å)
C1-C2	1.526
C2-C3	1.525
C2-C4	1.529
C4-C5	1.541
C5-C6	1.542
C6-C7	1.511
C7-F8	1.337
C7-F9	1.341
C7-F10	1.339
C5-O11	1.429
O11-C12	1.426
C12-C13	1.517
C12-C14	1.500
C14=N15	1.272
N15-O16	1.397
C5-C17	1.505
C17:C18	1.421
C18:N19	1.307
N19:O20	1.397
O20:C21	1.338
C21-Cl22	1.694
C21:C17	1.356

angle	value (degrees)
C1-C2-C3	109.8
C1-C2-C4	108.3
C3-C2-C4	113.9
C2-C4-C5	117.9
C4-C5-C6	106.4
C4-C5-O11	111.9
C4-C5-C17	112.2
C6-C5-O11	112.9
C6-C5-C17	110.7
O11-C5-C17	102.9
C5-C6-C7	117.5
C6-C7-F8	113.4
C6-C7-F9	109.8
C6-C7-F10	112.5